## Enthalpies of homolysis of N#CCCC(F)(F)F (computed, gas phase, 298.15 K, from a machine-learned potential, ±0.02 eV)

| bond | radicals formed | enthalpy of homolysis (eV) |
| --- | --- | --- |
| C-C | [CH2]C#N + [CH2]C(F)(F)F | 3.668 |
| C-H | N#C[CH]CC(F)(F)F + [H] (hydrogen atom) | 4.081 |
| C-C | [CH2]CC#N + F[C](F)F | 4.359 |
| C-H | N#CC[CH]C(F)(F)F + [H] (hydrogen atom) | 4.496 |
| C-C | [C]#N + [CH2]CC(F)(F)F | 5.183 |
| C-F | N#CCC[C](F)F + [F] (fluorine atom) | 5.522 |